Geometry (calculated, isolated molecules, Å, at the energy minimum)

CC(=O)C[C@]1(C(=O)Nc2ccccc2C(C)(C)C)C[C@H]1S, C17H23NO2S:

44
CC(=O)C[C@]1(C(=O)Nc2ccccc2C(C)(C)C)C[C@H]1S
H 2.540 -2.698 -1.155
H -2.158 2.411 -1.484
H -1.584 -1.143 -2.491
H 3.885 2.153 1.937
C -3.201 -2.188 1.748
C -2.283 0.301 -1.033
H -1.914 -3.084 3.219
C -2.028 1.760 -0.619
C 1.953 2.206 1.016
C 2.305 1.580 -0.325
H 1.515 1.842 -1.032
H 4.745 0.324 0.020
C -3.269 -1.314 0.670
C -1.986 -2.412 2.376
H -4.442 0.620 -0.887
C 1.496 -0.798 0.339
H -1.514 0.534 -3.037
H 3.220 2.060 -0.682
H -0.297 -0.094 -1.931
C -0.854 -1.756 1.920
H -3.744 0.938 -2.470
C -2.149 -0.643 0.170
H 0.100 -1.915 2.395
O 1.750 -1.936 0.702
C 2.549 0.087 -0.270
H 4.077 -1.336 0.438
C 3.969 -0.416 -0.118
H 2.524 2.449 3.053
H 3.601 0.223 -2.190
H -4.097 -2.688 2.088
H 0.144 0.675 0.010
O 0.982 2.923 1.122
H 2.832 0.825 2.389
H -1.039 1.968 -0.212
H -3.982 -0.727 -1.943
C 2.853 1.896 2.180
H -4.228 -1.165 0.201
C 3.309 -0.510 -1.449
C -0.928 -0.888 0.831
N 0.259 -0.234 0.418
C -3.703 0.272 -1.609
S 2.892 -2.038 -2.267
H -2.747 2.061 0.143
C -1.354 -0.124 -2.182

Rotational constants (GHz): 0.370, 0.207, 0.193

CC(=O)C[C@]1(C(=O)Nc2ccccc2C(C)(C)C)C[C@@H]1S, C17H23NO2S:

44
CC(=O)C[C@]1(C(=O)Nc2ccccc2C(C)(C)C)C[C@@H]1S
H -4.773 2.030 0.008
C -1.587 0.877 -0.234
H 3.407 -1.508 3.542
H -4.040 3.247 -2.040
C -3.774 1.904 -0.384
O 2.057 -0.210 1.183
C -1.150 1.541 -1.395
O -2.197 -1.776 0.441
H -3.175 0.523 1.143
H 2.286 1.950 -1.483
H -0.129 -4.042 2.600
H 0.948 -2.206 3.413
H 1.289 1.697 -0.064
C 0.662 -1.454 2.678
N -0.758 -0.008 0.506
C 0.257 1.385 -1.986
H -1.791 2.935 -2.896
H 2.486 -0.216 4.298
H 2.839 -2.694 0.311
C 2.948 -0.535 3.363
C -3.364 2.581 -1.522
H -0.156 -0.611 -2.743
C -1.134 -1.291 0.785
C -0.474 -3.551 1.701
C 1.909 -0.689 2.291
C -2.880 1.062 0.255
H 0.014 -0.747 3.208
H 0.231 0.182 0.588
C -0.110 -2.101 1.550
C 0.363 2.047 -3.364
H 1.368 1.881 -3.753
H 0.206 3.123 -3.314
H -0.348 1.621 -4.072
C 0.629 -0.094 -2.189
H 1.551 -0.153 -2.769
H 0.254 -3.195 -0.343
C 0.563 -3.165 0.693
H 1.067 3.151 -1.033
H -1.440 -3.847 1.326
H 0.798 -0.626 -1.258
S 2.239 -3.677 0.995
C -2.075 2.399 -2.005
H 3.705 0.178 3.052
C 1.280 2.083 -1.080

Rotational constants (GHz): 0.460, 0.192, 0.170

COCOc1ccc(NC(=O)c2[nH]nnc2[N+](=O)[O-])cc1N, C11H12N6O5:

34
COCOc1ccc(NC(=O)c2[nH]nnc2[N+](=O)[O-])cc1N
H 0.233 3.616 -1.236
H -1.343 3.793 -0.683
C 2.716 -0.893 -0.975
C 3.707 -3.447 -0.889
H -3.082 2.700 2.836
C -0.550 1.965 -0.360
C -4.059 1.836 0.524
C -4.091 2.288 2.815
O 3.004 -5.550 -0.375
C -0.763 -0.766 0.174
O -2.764 2.340 0.286
H -4.715 2.695 0.367
H 1.300 -2.119 -0.296
C 0.425 -0.237 -0.319
H 5.193 -0.877 -1.765
O 3.178 0.190 -1.312
H -4.808 3.098 2.663
H -0.840 -1.822 0.393
O -4.222 1.309 1.796
N 1.482 -1.148 -0.522
N 2.710 -4.378 -0.429
H -4.301 1.789 3.755
H 1.463 1.531 -0.958
C 3.631 -2.076 -1.077
H -4.287 1.034 -0.178
H -2.760 -0.335 0.817
N 4.938 -3.899 -1.210
C -1.751 1.426 0.126
C 0.537 1.126 -0.583
N -0.456 3.336 -0.560
N 5.650 -2.882 -1.594
O 1.608 -3.915 -0.118
N 4.870 -1.801 -1.515
C -1.851 0.071 0.402

Rotational constants (GHz): 0.680, 0.112, 0.098

CC(C)N[C@H](C(=O)O)N(C)C, C7H16N2O2:

27
CC(C)N[C@H](C(=O)O)N(C)C
C -0.371 1.819 2.387
H -1.457 1.775 2.475
N 0.060 -1.391 -1.241
H -0.401 2.275 0.303
H 1.825 -2.474 -1.471
C 1.505 -1.502 -1.098
H -1.313 0.062 0.974
H 2.059 0.948 1.525
C 1.579 1.642 0.834
H 1.921 1.406 -0.174
O -1.991 -0.453 -2.596
C -0.419 -0.077 -0.814
H -0.362 -2.429 0.565
H 0.062 1.084 3.066
N -0.377 0.180 0.606
C 0.069 1.534 0.964
H 1.909 2.654 1.066
H -0.286 -3.421 -0.908
H 0.214 0.655 -1.324
H -1.684 -2.383 -0.621
O -2.689 0.753 -0.854
H 1.821 -1.401 -0.054
H -1.190 -0.998 -2.718
H -0.047 2.811 2.698
C -0.603 -2.463 -0.501
H 1.992 -0.729 -1.691
C -1.827 0.122 -1.400

Rotational constants (GHz): 1.350, 0.841, 0.627